## Conformers, calculated (isolated molecules, atoms numbered as in the SMILES, hydrogens last, ±0.004 eV)

### C=CCCP(=O)(OC)OC

conformer: shape, energy above the lowest (eV)
1: C1-C2-C3-C4 -1°; C2-C3-C4-P5 -179°; C3-C4-P5-O6 53°; C4-P5-O7-C8 173°; C4-P5-O9-C10 -96°, 0.000
2: C1-C2-C3-C4 117°; C2-C3-C4-P5 -180°; C3-C4-P5-O6 54°; C4-P5-O7-C8 -96°; C4-P5-O9-C10 173°, 0.001
3: C1-C2-C3-C4 118°; C2-C3-C4-P5 177°; C3-C4-P5-O6 -58°; C4-P5-O7-C8 177°; C4-P5-O9-C10 -109°, 0.008
4: C1-C2-C3-C4 120°; C2-C3-C4-P5 74°; C3-C4-P5-O6 -53°; C4-P5-O7-C8 -172°; C4-P5-O9-C10 96°, 0.013
5: C1-C2-C3-C4 112°; C2-C3-C4-P5 71°; C3-C4-P5-O6 177°; C4-P5-O7-C8 -87°; C4-P5-O9-C10 173°, 0.028

### C=CCO[P@@](C)(=O)OC

1: C1-C2-C3-O4 0°; C2-C3-O4-P5 -145°; C3-O4-P5-C6 -107°; O4-P5-O8-C9 -75°, 0.000
2: C1-C2-C3-O4 1°; C2-C3-O4-P5 175°; C3-O4-P5-C6 -174°; O4-P5-O8-C9 -157°, 0.017
3: C1-C2-C3-O4 125°; C2-C3-O4-P5 -170°; C3-O4-P5-C6 -98°; O4-P5-O8-C9 -74°, 0.024
4: C1-C2-C3-O4 126°; C2-C3-O4-P5 167°; C3-O4-P5-C6 -175°; O4-P5-O8-C9 -156°, 0.025
5: C1-C2-C3-O4 -124°; C2-C3-O4-P5 179°; C3-O4-P5-C6 -173°; O4-P5-O8-C9 -158°, 0.028

### COP(=O)(CC(F)F)OC

1: C1-O2-P3-O4 -53°; O2-P3-C5-C6 -61°; P3-C5-C6-F7 168°; O2-P3-O9-C10 -169°, 0.000
2: C1-O2-P3-O4 -45°; O2-P3-C5-C6 85°; P3-C5-C6-F7 173°; O2-P3-O9-C10 -162°, 0.006
3: C1-O2-P3-O4 29°; O2-P3-C5-C6 -51°; P3-C5-C6-F7 165°; O2-P3-O9-C10 -76°, 0.046
4: C1-O2-P3-O4 -43°; O2-P3-C5-C6 -179°; P3-C5-C6-F7 -170°; O2-P3-O9-C10 53°, 0.056
5: C1-O2-P3-O4 29°; O2-P3-C5-C6 -172°; P3-C5-C6-F7 -72°; O2-P3-O9-C10 -78°, 0.059

### COP(=O)(CC=O)OC

1: C1-O2-P3-O4 -32°; O2-P3-C5-C6 -77°; P3-C5-C6-O7 99°; O2-P3-O8-C9 72°, 0.000
2: C1-O2-P3-O4 -52°; O2-P3-C5-C6 -56°; P3-C5-C6-O7 -106°; O2-P3-O8-C9 -169°, 0.005
3: C1-O2-P3-O4 52°; O2-P3-C5-C6 174°; P3-C5-C6-O7 -22°; O2-P3-O8-C9 149°, 0.051
4: C1-O2-P3-O4 31°; O2-P3-C5-C6 80°; P3-C5-C6-O7 -98°; O2-P3-O8-C9 -164°, 0.066
5: C1-O2-P3-O4 -174°; O2-P3-C5-C6 -78°; P3-C5-C6-O7 103°; O2-P3-O8-C9 -80°, 0.085

### COP(=O)(CCCO)OC

1: C1-O2-P3-O4 -30°; O2-P3-C5-C6 173°; P3-C5-C6-C7 65°; C5-C6-C7-O8 -80°; C6-C7-O8-H20 70°; hydrogen bond O8-H···O4 1.87 Å, 0.000
2: C1-O2-P3-O4 -17°; O2-P3-C5-C6 -61°; P3-C5-C6-C7 -50°; C5-C6-C7-O8 -46°; C6-C7-O8-H20 85°; hydrogen bond O8-H···O4 2.01 Å, 0.015
3: C1-O2-P3-O4 -8°; O2-P3-C5-C6 -62°; P3-C5-C6-C7 -62°; C5-C6-C7-O8 77°; C6-C7-O8-H20 -77°; hydrogen bond O8-H···O4 1.86 Å, 0.066
4: C1-O2-P3-O4 178°; O2-P3-C5-C6 -61°; P3-C5-C6-C7 -65°; C5-C6-C7-O8 80°; C6-C7-O8-H20 -71°; hydrogen bond O8-H···O4 1.88 Å, 0.077
5: C1-O2-P3-O4 36°; O2-P3-C5-C6 161°; P3-C5-C6-C7 53°; C5-C6-C7-O8 -89°; C6-C7-O8-H20 37°; hydrogen bond O8-H···O4 1.93 Å, 0.115

### COP(=O)(CCF)OC

1: C1-O2-P3-O4 32°; O2-P3-C5-C6 178°; P3-C5-C6-F7 -179°; O2-P3-O8-C9 -77°, 0.000
2: C1-O2-P3-O4 -52°; O2-P3-C5-C6 -69°; P3-C5-C6-F7 -76°; O2-P3-O8-C9 -169°, 0.031
3: C1-O2-P3-O4 -50°; O2-P3-C5-C6 -178°; P3-C5-C6-F7 179°; O2-P3-O8-C9 -143°, 0.033
4: C1-O2-P3-O4 -44°; O2-P3-C5-C6 85°; P3-C5-C6-F7 -68°; O2-P3-O8-C9 -161°, 0.055
5: C1-O2-P3-O4 -40°; O2-P3-C5-C6 -176°; P3-C5-C6-F7 -180°; O2-P3-O8-C9 50°, 0.087